Calculated conformers (gas phase, atoms numbered as in the SMILES, hydrogens last, from a machine-learned potential, ±0.004 eV):

CC/C(O)=C\C(=O)C[Si](C)(C)C

conformer: shape | ΔE (eV)
1: C1-C2-C3-O4 92°; C2-C3-O4-H18 -177°; C3-C5-C6-O7 5°; C5-C6-C8-Si9 -92°; C6-C8-Si9-C10 -61° | 0.000
2: C1-C2-C3-O4 -90°; C2-C3-O4-H18 177°; C3-C5-C6-O7 -8°; C5-C6-C8-Si9 -93°; C6-C8-Si9-C10 57° | 0.003
3: C1-C2-C3-O4 -87°; C2-C3-O4-H18 -4°; C3-C5-C6-O7 -9°; C5-C6-C8-Si9 -92°; C6-C8-Si9-C10 -61° | 0.042
4: C1-C2-C3-O4 -91°; C2-C3-O4-H18 177°; C3-C5-C6-O7 -7°; C5-C6-C8-Si9 177°; C6-C8-Si9-C10 -179° | 0.089

CC/C(O)=C\C(=O)Cc1ccccc1

1: C1-C2-C3-O4 90°; C2-C3-O4-H20 -176°; C3-C5-C6-O7 8°; C5-C6-C8-C9 -63°; C6-C8-C9-C10 -61° | 0.000
2: C1-C2-C3-O4 92°; C2-C3-O4-H20 -176°; C3-C5-C6-O7 3°; C5-C6-C8-C9 -75°; C6-C8-C9-C10 117° | 0.003
3: C1-C2-C3-O4 -92°; C2-C3-O4-H20 178°; C3-C5-C6-O7 -5°; C5-C6-C8-C9 -57°; C6-C8-C9-C10 -59° | 0.007
4: C1-C2-C3-O4 -89°; C2-C3-O4-H20 -4°; C3-C5-C6-O7 -7°; C5-C6-C8-C9 73°; C6-C8-C9-C10 -112° | 0.047
5: C1-C2-C3-O4 91°; C2-C3-O4-H20 4°; C3-C5-C6-O7 6°; C5-C6-C8-C9 -72°; C6-C8-C9-C10 -60° | 0.048

CC/C(O)=C/C(=O)Cc1ccco1

1: C1-C2-C3-O4 -65°; C2-C3-O4-H19 179°; C3-C5-C6-O7 0°; C5-C6-C8-C9 -35°; C6-C8-C9-C10 113°; hydrogen bond O4-H···O7 1.65 Å | 0.000
2: C1-C2-C3-O4 -179°; C2-C3-O4-H19 -180°; C3-C5-C6-O7 1°; C5-C6-C8-C9 36°; C6-C8-C9-C10 -112°; hydrogen bond O4-H···O7 1.65 Å | 0.001
3: C1-C2-C3-O4 -63°; C2-C3-O4-H19 179°; C3-C5-C6-O7 0°; C5-C6-C8-C9 35°; C6-C8-C9-C10 -114°; hydrogen bond O4-H···O7 1.64 Å | 0.002
4: C1-C2-C3-O4 61°; C2-C3-O4-H19 -179°; C3-C5-C6-O7 0°; C5-C6-C8-C9 -60°; C6-C8-C9-C10 -92°; hydrogen bond O4-H···O7 1.66 Å | 0.011
5: C1-C2-C3-O4 178°; C2-C3-O4-H19 -180°; C3-C5-C6-O7 -1°; C5-C6-C8-C9 -61°; C6-C8-C9-C10 -91°; hydrogen bond O4-H···O7 1.66 Å | 0.013

CCCC(=O)/C=C(/C)O

1: C1-C2-C3-C4 69°; C2-C3-C4-O5 19°; C3-C4-C6-C7 -178°; C6-C7-O9-H21 0°; hydrogen bond O9-H···O5 1.65 Å | 0.000
2: C1-C2-C3-C4 -180°; C2-C3-C4-O5 0°; C3-C4-C6-C7 -180°; C6-C7-O9-H21 0°; hydrogen bond O9-H···O5 1.65 Å | 0.003
3: C1-C2-C3-C4 61°; C2-C3-C4-O5 -107°; C3-C4-C6-C7 -177°; C6-C7-O9-H21 0°; hydrogen bond O9-H···O5 1.64 Å | 0.016
4: C1-C2-C3-C4 179°; C2-C3-C4-O5 -95°; C3-C4-C6-C7 -178°; C6-C7-O9-H21 0°; hydrogen bond O9-H···O5 1.64 Å | 0.017

CCCC(=O)/C=C(\C)O

1: C1-C2-C3-C4 72°; C2-C3-C4-O5 10°; C3-C4-C6-C7 178°; C6-C7-O9-H21 -1° | 0.000
2: C1-C2-C3-C4 179°; C2-C3-C4-O5 -2°; C3-C4-C6-C7 179°; C6-C7-O9-H21 0° | 0.001
3: C1-C2-C3-C4 60°; C2-C3-C4-O5 -110°; C3-C4-C6-C7 -173°; C6-C7-O9-H21 1° | 0.027
4: C1-C2-C3-C4 180°; C2-C3-C4-O5 2°; C3-C4-C6-C7 178°; C6-C7-O9-H21 -180° | 0.034
5: C1-C2-C3-C4 -179°; C2-C3-C4-O5 99°; C3-C4-C6-C7 173°; C6-C7-O9-H21 -1° | 0.038

CCCC(=O)/C=C(/O)C#N

1: C1-C2-C3-C4 -71°; C2-C3-C4-O5 -10°; C3-C4-C6-C7 -179°; C6-C7-O8-H19 -179° | 0.000
2: C1-C2-C3-C4 -180°; C2-C3-C4-O5 0°; C3-C4-C6-C7 -180°; C6-C7-O8-H19 180° | 0.000
3: C1-C2-C3-C4 180°; C2-C3-C4-O5 0°; C3-C4-C6-C7 0°; C6-C7-O8-H19 -180° | 0.021
4: C1-C2-C3-C4 72°; C2-C3-C4-O5 7°; C3-C4-C6-C7 -4°; C6-C7-O8-H19 0° | 0.031